Acidities (computed, isolated molecules, 298.15 K, from a machine-learned potential, ±0.02 eV)

CC(=O)c1nccc(S)n1

ion formed: atom, deprotonation enthalpy (eV)
CC(=O)c1nccc([S-])n1: S, 14.110
[CH2-]C(=O)c1nccc(S)n1: C, 15.627

CS(=O)(=O)C(N)NC(=O)c1ccccc1

CS(=O)(=O)C(N)[N-]C(=O)c1ccccc1: N, 14.492
[CH2-]S(=O)(=O)C(N)NC(=O)c1ccccc1: C, 15.472
CS(=O)(=O)[C-](N)NC(=O)c1ccccc1: C, 15.729

CCC=C(O)CS(C)=O

CCC=C([O-])CS(C)=O: O, 14.965
CCC=C(O)[CH-]S(C)=O: C, 15.619
[CH2-]S(=O)CC(O)=CCC: C, 15.777